## Conformers (computed, gas phase, atoms numbered as in the SMILES, hydrogens last, ±0.4 kJ/mol)

### O=C/C=C\CC1CC1

conformer  shape                                                  ΔE (kJ/mol)
1          O1-C2-C3-C4 180°; C3-C4-C5-C6 122°; C4-C5-C6-C7 151°   0.0
2          O1-C2-C3-C4 -179°; C3-C4-C5-C6 114°; C4-C5-C6-C7 -84°  0.8
3          O1-C2-C3-C4 -179°; C3-C4-C5-C6 101°; C4-C5-C6-C7 -43°  3.9
4          O1-C2-C3-C4 -14°; C3-C4-C5-C6 107°; C4-C5-C6-C7 -154°  4.1
5          O1-C2-C3-C4 -15°; C3-C4-C5-C6 94°; C4-C5-C6-C7 151°    5.2

### O=C/C=C/CCc1ccccc1

conformer  shape                                                                     ΔE (kJ/mol)
1          O1-C2-C3-C4 -179°; C3-C4-C5-C6 -118°; C4-C5-C6-C7 -62°; C5-C6-C7-C8 104°  0.0
2          O1-C2-C3-C4 180°; C3-C4-C5-C6 115°; C4-C5-C6-C7 -64°; C5-C6-C7-C8 101°    0.9
3          O1-C2-C3-C4 -180°; C3-C4-C5-C6 0°; C4-C5-C6-C7 180°; C5-C6-C7-C8 89°      1.0
4          O1-C2-C3-C4 -180°; C3-C4-C5-C6 117°; C4-C5-C6-C7 -180°; C5-C6-C7-C8 89°   1.2

### O=C/C=C\CCc1ccccc1

conformer  shape                                                                    ΔE (kJ/mol)
1          O1-C2-C3-C4 179°; C3-C4-C5-C6 -96°; C4-C5-C6-C7 70°; C5-C6-C7-C8 82°     0.0
2          O1-C2-C3-C4 180°; C3-C4-C5-C6 -116°; C4-C5-C6-C7 -61°; C5-C6-C7-C8 -76°  3.2
3          O1-C2-C3-C4 -178°; C3-C4-C5-C6 112°; C4-C5-C6-C7 60°; C5-C6-C7-C8 77°    3.2
4          O1-C2-C3-C4 179°; C3-C4-C5-C6 -112°; C4-C5-C6-C7 -178°; C5-C6-C7-C8 87°  3.4
5          O1-C2-C3-C4 8°; C3-C4-C5-C6 115°; C4-C5-C6-C7 -60°; C5-C6-C7-C8 -58°     6.8